# Vibrations of NCNc1c([C@H](O)C=O)cc(CN)c2c1[C@H](Cl)CS2, C12H16ClN3O2S (computed, isolated molecules, harmonic)

Harmonic vibrations (cm^-1): 8, 34, 51, 58, 73, 101, 116, 129, 144, 170, 189, 200, 223, 236, 260, 273, 281, 283, 326, 338, 353, 382, 433, 460, 474, 502, 515, 539, 582, 592, 623, 648, 674, 686, 710, 754, 766, 788, 840, 865, 870, 887, 914, 929, 970, 993, 1016, 1026, 1029, 1059, 1081, 1101, 1139, 1143, 1159, 1179, 1214, 1236, 1248, 1259, 1265, 1290, 1303, 1308, 1326, 1342, 1360, 1368, 1378, 1415, 1424, 1445, 1454, 1468, 1504, 1524, 1551, 1566, 1628, 1646, 1650, 1659, 1768, 2980, 2991, 2992, 3024, 3061, 3074, 3076, 3148, 3160, 3164, 3486, 3491, 3573, 3578, 3583, 3707
Zero-point energy: 735 kJ/mol
Entropy at 298.15 K (vibrations below 60 cm^-1 counted as 60): 597.1 J/(mol K)
Rotational constants (GHz): 0.380, 0.276, 0.185